Bonds broken and formed, computed (isolated molecules, 298.15 K, bond dissociation enthalpies in kJ/mol, from a machine-learned potential, ±2 kJ/mol)

CC(=O)OC=CO + OO (hydrogen peroxide) → O=C(O)OC=CO + CO (methanol)
Broken: C-C in CC(=O)OC=CO 397.8, O-O in OO (hydrogen peroxide) 209.5
Formed: C-O in O=C(O)OC=CO 469.5, C-O in CO (methanol) 384.1
ΔH = 607.3 - 853.6 = -246.3 kJ/mol

CC(C)(C)CC=CC#N + Cl (hydrogen chloride) → N#CC=CCl + CC(C)(C)C (neopentane)
Broken: C-C in CC(C)(C)CC=CC#N 442.7, Cl-H in Cl (hydrogen chloride) 431.1
Formed: C-Cl in N#CC=CCl 400.9, C-H in CC(C)(C)C (neopentane) 428.9
ΔH = 873.8 - 829.8 = 44.0 kJ/mol

CC(C)(C)CCS + BrBr (bromine) → CC(C)(C)CBr + SCBr
Broken: C-C in CC(C)(C)CCS 347.2, Br-Br in BrBr (bromine) 192.5
Formed: C-Br in CC(C)(C)CBr 302.6, C-Br in SCBr 260.7
ΔH = 539.7 - 563.3 = -23.6 kJ/mol

C=CCC1=CC1 + Cl (hydrogen chloride) → ClC1=CC1 + C=CC (propene)
Broken: C-C in C=CCC1=CC1 361.8, Cl-H in Cl (hydrogen chloride) 431.1
Formed: C-Cl in ClC1=CC1 382.8, C-H in C=CC (propene) 365.6
ΔH = 792.9 - 748.4 = 44.5 kJ/mol